Tautomers, computed (isolated molecules, 298.15 K, from a machine-learned potential, ±1.7 kJ/mol)

| tautomer A | tautomer B | ΔH (A to B) (kJ/mol) | ΔG (A to B) (kJ/mol) | B at equilibrium (%) |
| --- | --- | --- | --- | --- |
| C=C(O)NC1CNCS1 | CC(=O)NC1CNCS1 | -101.1 | -104.8 | >99 |
| CC(O)=NC1CNCS1 | CC(=O)NC1CNCS1 | -50.1 | -52.0 | >99 |